# Conformers of CN[C@@]12CCCC[C@@]1(OC(F)(F)F)C[C@](C)(F)C[C@H]2O, computed (gas phase, atoms numbered as in the SMILES, hydrogens last, machine-learned potential, ±0.4 kJ/mol)

conformer: shape | energy above the lowest (kJ/mol)
1: C1-N2-C3-C4 55°; C7-C8-O9-C10 56°; C8-O9-C10-F11 -82°; C18-C19-O20-H41 -79°; N2 on C3 axial; C19 on C3 equatorial; O9 on C8 axial; C14 on C8 equatorial; N2 on C3 axial; C4 on C3 equatorial; C7 on C8 equatorial; O9 on C8 axial; C16 on C15 equatorial; F17 on C15 axial; O20 on C19 equatorial | 0.00
2: C1-N2-C3-C4 48°; C7-C8-O9-C10 55°; C8-O9-C10-F11 41°; C18-C19-O20-H41 -77°; N2 on C3 axial; C19 on C3 equatorial; O9 on C8 axial; C14 on C8 equatorial; N2 on C3 axial; C4 on C3 equatorial; C7 on C8 equatorial; O9 on C8 axial; C16 on C15 equatorial; F17 on C15 axial; O20 on C19 equatorial | 2.72
3: C1-N2-C3-C4 43°; C7-C8-O9-C10 55°; C8-O9-C10-F11 39°; C18-C19-O20-H41 46°; N2 on C3 axial; C19 on C3 equatorial; O9 on C8 axial; C14 on C8 equatorial; N2 on C3 axial; C4 on C3 equatorial; C7 on C8 equatorial; O9 on C8 axial; C16 on C15 equatorial; F17 on C15 axial; O20 on C19 equatorial | 8.90
4: C1-N2-C3-C4 65°; C7-C8-O9-C10 48°; C8-O9-C10-F11 43°; C18-C19-O20-H41 -78° | 22.94